# Conformers of CC(=O)[C@@H]1[C@H](CCO)C[C@@H](B(O)O)[C@@H]1CCl, calculated (gas phase, atoms numbered as in the SMILES, hydrogens last, ±0.4 kJ/mol)

| conformer | shape | ΔE (kJ/mol) |
| --- | --- | --- |
| 1 | C1-C2-C4-C5 -140°; C4-C5-C6-C7 68°; C5-C6-C7-O8 -67°; C6-C7-O8-H26 -174°; C9-C10-B11-O12 68° | 0.0 |
| 2 | C1-C2-C4-C5 -109°; C4-C5-C6-C7 166°; C5-C6-C7-O8 65°; C6-C7-O8-H26 174°; C9-C10-B11-O12 -33° | 1.8 |
| 3 | C1-C2-C4-C5 -108°; C4-C5-C6-C7 177°; C5-C6-C7-O8 -59°; C6-C7-O8-H26 -66°; C9-C10-B11-O12 147° | 11.2 |
| 4 | C1-C2-C4-C5 -107°; C4-C5-C6-C7 179°; C5-C6-C7-O8 -61°; C6-C7-O8-H26 79°; C9-C10-B11-O12 89° | 15.8 |
| 5 | C1-C2-C4-C5 55°; C4-C5-C6-C7 170°; C5-C6-C7-O8 180°; C6-C7-O8-H26 179°; C9-C10-B11-O12 69° | 29.9 |